Electron affinities of radicals (computed, isolated molecules, 298.15 K, from a machine-learned potential, ±0.02 eV)

radical: anion, electron affinity (eV)
CCCC([NH])CCSC: CCCC([NH-])CCSC, 1.146
CCCC(C[CH]S(C)(=O)=O)OC: CCCC(C[CH-]S(C)(=O)=O)OC, 2.054
[CH2]S(=O)(=O)CCC(CCC)OC: [CH2-]S(=O)(=O)CCC(CCC)OC, 2.342
CCCC([S])CCc1ccccc1: CCCC([S-])CCc1ccccc1, 2.379